Calculated tautomeric equilibria (isolated molecules, 298.15 K, from a machine-learned potential, ±0.018 eV)

tautomer A: tautomer B, ΔH (A to B) (eV), ΔG (A to B) (eV), B at equilibrium (%)
- COC(O)=CC(C)C=O: COC(=O)CC(C)C=O, -1.066, -1.090, >99
- COC(O)=CC(C)=CO: COC(=O)CC(C)C=O, -1.389, -1.396, >99
- COC(=O)CC(C)=CO: COC(=O)CC(C)C=O, -0.347, -0.370, >99